**Computed conformers of CC(C)N1CN[C@](C#N)(C(C)(C)C)[C@H]2CCN[C@H](O)[C@]21CO (isolated molecules, atoms numbered as in the SMILES, hydrogens last, from a machine-learned potential, ±0.004 eV)**

conformer	shape	energy above the lowest (eV)
1	C1-C2-N4-C5 -65°; N6-C7-C10-C11 -64°; N17-C18-O19-H49 -161°; C18-C20-C21-O22 59°; C20-C21-O22-H52 -52°; hydrogen bond O19-H···N4 2.13 Å; hydrogen bond O22-H···O19 2.01 Å	0.000
2	C1-C2-N4-C5 58°; N6-C7-C10-C11 64°; N17-C18-O19-H49 -99°; C18-C20-C21-O22 74°; C20-C21-O22-H52 41°; hydrogen bond O19-H···O22 1.83 Å; hydrogen bond O22-H···N4 2.10 Å	0.056
3	C1-C2-N4-C5 -143°; N6-C7-C10-C11 178°; N17-C18-O19-H49 -147°; C18-C20-C21-O22 49°; C20-C21-O22-H52 -56°; hydrogen bond O19-H···N4 2.14 Å; hydrogen bond O22-H···O19 2.17 Å	0.145
4	C1-C2-N4-C5 86°; N6-C7-C10-C11 166°; N17-C18-O19-H49 -65°; C18-C20-C21-O22 26°; C20-C21-O22-H52 -62°; hydrogen bond O19-H···O22 2.10 Å; hydrogen bond O22-H···N17 1.98 Å	0.269
5	C1-C2-N4-C5 82°; N6-C7-C10-C11 -178°; N17-C18-O19-H49 56°; C18-C20-C21-O22 -88°; C20-C21-O22-H52 65°; hydrogen bond O22-H···O19 1.98 Å	0.284